# Geometry, computed (isolated molecules, Å, at the energy minimum)

47
C15H23FN4O2S2
C 0.9014 0.7065 -0.4202
H -1.6339 1.3199 -3.5898
C -1.5346 0.0067 0.1639
H -5.0712 0.0597 -0.6205
H -1.1719 0.0481 1.1892
C -0.3667 -0.1212 -0.8157
H 3.3585 -1.8234 2.2731
H 1.6275 0.7886 -2.4404
N -5.8509 -0.1659 1.3050
O -0.0045 2.6606 0.5446
C -2.4977 -1.1770 0.0401
H -0.8188 -0.7346 -4.1134
N 0.4878 2.1768 -0.4653
H 1.9875 -1.6426 0.4265
S -5.2567 -0.8126 2.6748
N -0.7423 0.0998 -2.2099
H -1.3964 -1.8272 -2.8497
C 2.6981 0.9920 1.4540
C -0.6576 -1.0551 -3.0853
C 2.9279 0.2557 2.7759
F -3.0512 0.5471 -2.4069
C 1.3658 0.3714 1.0006
H 0.6140 0.7542 1.6881
C -1.7188 1.0425 -2.5419
H 4.7479 1.2303 0.8344
H 2.2240 -0.5769 -1.4927
H 3.9588 0.3308 3.1213
H -1.6668 1.9213 -1.9089
C -4.9127 -0.3018 0.3849
H 0.3363 -1.4963 -3.0218
H -2.0085 -2.0858 0.3931
S 3.5011 1.4166 -1.1520
H -2.0710 0.9404 -0.0058
H 0.5900 -1.6177 1.4843
H -2.7810 -1.3172 -1.0013
N -3.7957 -1.2807 2.1285
C 1.9908 0.4890 -1.4625
C 3.8421 0.7374 0.4827
H -0.0146 -1.1541 -0.7620
H 4.0612 -0.3292 0.3921
H 2.0066 -1.6366 3.3660
H 2.5940 2.0685 1.5947
C 1.5440 -1.1318 1.2825
C 2.4964 -1.1978 2.4995
C -3.7310 -0.9436 0.8493
O 0.6012 2.7677 -1.5264
H 2.2913 0.6970 3.5434

Structure: CN(CF)[C@H](CCc1cnsn1)[C@]1([N+](=O)[O-])CSC[C@@H]2CCC[C@@H]21

11
C4H5ClO
H 2.8191 0.2338 0.4313
C -0.6478 0.1283 0.2660
C 1.7966 0.5690 0.3436
C -1.3784 -0.5855 -0.8404
O -0.9670 -1.4443 -1.5418
C 0.7833 -0.2923 0.3682
H 1.6286 1.6324 0.2354
H -1.2008 -0.0891 1.1836
H -0.7437 1.2006 0.0963
Cl -3.0617 0.0004 -1.0091
H 0.9718 -1.3534 0.4669

Structure: C=CCC(=O)Cl

23
C7H13NO2
C 1.1756 -0.2360 2.6976
H -0.3801 0.9069 -3.5707
H 0.3928 -0.6452 -3.8854
C 1.1241 -0.1155 1.1779
O 0.2593 -1.1718 3.2164
C -0.1018 0.6430 0.7036
H 0.5312 -1.0846 -1.4246
C -1.4741 -0.0264 0.8649
H -0.1241 1.6340 1.1611
C -0.2345 -0.1014 -3.1819
H -1.2057 -0.5964 -3.1581
H -0.5919 1.7358 -1.1703
H 2.1624 -0.5865 2.9960
C 0.3929 -0.0683 -1.7951
H 2.0186 0.4120 0.8360
H 1.0296 0.7543 3.1464
H 1.1506 -1.1203 0.7546
H -0.6365 -0.9211 2.9510
C -0.4556 0.7117 -0.8157
N -1.7339 0.0747 -0.4650
H -2.5680 -0.1276 -0.9904
O -2.1111 -0.4678 1.7942
H 1.3802 0.3965 -1.8425

Structure: CC[C@H]1NC(=O)[C@H]1CCO

22
C7H12FNO
H 1.3284 -0.0474 -3.5409
N 0.0624 -0.4165 -1.3441
H -1.5610 -1.2082 -0.3861
C -0.6016 -0.5699 2.2825
F -2.7211 0.5840 0.4116
H -0.1457 -1.0034 -2.1297
H -1.5512 1.4255 2.4469
H 0.1082 1.4122 1.8178
H 0.0162 -0.6460 3.1748
C -0.8386 0.8740 1.8376
O 1.4285 1.1661 -0.5032
C -1.3265 0.7390 0.4091
H 2.7984 -0.1866 -2.5644
C 1.8911 0.3949 -2.7214
C 0.0600 -1.1852 1.0505
H 0.0314 -2.2734 1.0319
H -1.5547 -1.0597 2.4900
H 1.0989 -0.8630 0.9931
C 1.1174 0.4314 -1.4277
H 2.1819 1.4084 -2.9805
H -1.1068 1.5964 -0.2196
C -0.7153 -0.5724 -0.1282

Structure: CC(=O)N[C@H]1CCC[C@@H]1F

25
C7H15NO2
O 0.1146 2.5822 1.4008
H -2.0005 -1.8473 0.2225
H -1.8108 -2.0607 -1.5242
H -0.7407 4.2651 0.5487
H 1.1153 2.1276 -0.3495
C 0.0627 -2.0159 -0.4306
H -1.5761 -3.4296 -0.4297
H -0.7078 0.1749 1.1226
C 0.1109 3.9702 1.1698
H 0.5361 -3.5795 0.9676
C -1.4244 -2.3573 -0.5512
H 1.0318 4.2909 0.6727
H 1.0347 0.1827 1.2069
C 0.1936 0.3918 0.5431
H 0.0870 -2.0663 1.7448
C 0.6276 -2.4960 0.9014
C 0.2419 -0.5325 -0.6376
C 0.2006 1.8612 0.1887
H 0.5918 -2.5192 -1.2384
H -0.6455 2.1060 -0.4618
H 0.4962 -0.3660 -3.5974
H 0.0362 4.4620 2.1355
H 1.6814 -2.2401 1.0076
O 0.3654 -0.9251 -2.8295
N 0.3779 0.0212 -1.7829

Structure: COCC/C(=N/O)C(C)C

25
C7H15NO2
H 0.0294 2.9815 2.5406
H 0.5950 -2.7994 -0.4676
C -0.5268 0.4916 -0.5651
C -0.6307 1.1443 0.8028
H -1.3894 0.7947 -1.1568
C -0.4824 -1.0065 -0.4731
N -1.5062 -1.7370 -0.2387
C -0.7606 3.2328 1.8259
H -1.5656 0.8508 1.2888
H -1.7286 2.9990 2.2793
H 0.5236 -2.0001 -2.8125
C 1.8918 -1.2669 0.2888
H -3.3431 -1.6360 0.0403
O -0.5899 2.5414 0.6115
C 0.8113 -1.7508 -0.6752
H 2.8054 -1.8428 0.1439
H -0.7166 4.2951 1.6035
C 1.2811 -1.6285 -2.1241
H 1.4998 -0.5920 -2.3834
H 0.3716 0.8617 -1.0572
H 1.5788 -1.3808 1.3260
H 2.1329 -0.2169 0.1166
H 0.2010 0.8311 1.4460
O -2.6747 -0.9602 -0.0882
H 2.1932 -2.2060 -2.2720

Structure: COCC/C(=N\O)C(C)C